## Electron affinities of radicals, computed (isolated molecules, 298.15 K, machine-learned potential, ±2 kJ/mol)

radical	anion	electron affinity (kJ/mol)
[CH2]C(=O)OCC(C)ON=O	[CH2-]C(=O)OCC(C)ON=O	199